## Deprotonation enthalpy by substituent, computed (gas phase, 298.15 K, machine-learned potential, ±0.02 eV)

substituent,molecule,product,deprotonation enthalpy (eV)
chloro,O=C(CBr)C(O)Cl,O=C([CH-]Br)C(O)Cl,14.625
methylthio,CSC(O)C(=O)CBr,CSC(O)C(=O)[CH-]Br,14.864
2-thienyl,O=C(CBr)C(O)c1cccs1,O=C([CH-]Br)C(O)c1cccs1,14.895
benzyl,O=C(CBr)C(O)Cc1ccccc1,O=C([CH-]Br)C(O)Cc1ccccc1,14.909
aminomethyl,NCC(O)C(=O)CBr,NCC(O)C(=O)[CH-]Br,14.953
H,O=C(CO)CBr,O=C([CH-]Br)CO,15.025